# Conformers of O=Cc1nnnc(C(F)(F)F)c1B(O)O (computed, isolated molecules, atoms numbered as in the SMILES, hydrogens last, machine-learned potential, ±0.1 kcal/mol)

| conformer | shape | energy above the lowest (kcal/mol) |
| --- | --- | --- |
| 1 | O1-C2-C3-N4 -176°; N6-C7-C8-F9 -61°; C7-C12-B13-O14 -89°; C12-B13-O14-H17 -179°; C12-B13-O15-H18 4° | 0.00 |
| 2 | O1-C2-C3-N4 -171°; N6-C7-C8-F9 -165°; C7-C12-B13-O14 -95°; C12-B13-O14-H17 -179°; C12-B13-O15-H18 5° | 0.09 |
| 3 | O1-C2-C3-N4 169°; N6-C7-C8-F9 20°; C7-C12-B13-O14 101°; C12-B13-O14-H17 -180°; C12-B13-O15-H18 -3° | 0.19 |
| 4 | O1-C2-C3-N4 -179°; N6-C7-C8-F9 -59°; C7-C12-B13-O14 88°; C12-B13-O14-H17 178°; C12-B13-O15-H18 -178° | 1.09 |